**Vibrations (computed, gas phase, harmonic)**

Cc1[nH]ncc1NP(C)C, C6H12N3P:

Harmonic vibrations (cm^-1): 46, 85, 102, 118, 194, 215, 233, 240, 259, 295, 309, 373, 417, 466, 510, 637, 684, 686, 694, 713, 749, 827, 858, 870, 880, 919, 945, 969, 1000, 1068, 1126, 1181, 1243, 1309, 1320, 1322, 1357, 1413, 1417, 1453, 1460, 1466, 1472, 1481, 1492, 1499, 1542, 1641, 3025, 3026, 3042, 3107, 3112, 3114, 3122, 3131, 3141, 3247, 3606, 3680
Zero-point energy: 478 kJ/mol
Entropy at 298.15 K (vibrations below 60 cm^-1 counted as 60): 439.5 J/(mol K)
Rotational constants (GHz): 1.869, 0.857, 0.692

CO[C@@]1(Cl)NC[C@@H](NO)[C@H]1N(C)C, C7H16ClN3O2:

Harmonic vibrations (cm^-1): 53, 112, 122, 130, 137, 162, 185, 200, 214, 236, 258, 268, 283, 326, 340, 382, 384, 403, 456, 484, 588, 625, 664, 709, 743, 764, 855, 882, 914, 928, 980, 1041, 1054, 1072, 1080, 1098, 1122, 1140, 1179, 1184, 1195, 1205, 1214, 1242, 1260, 1270, 1293, 1317, 1341, 1356, 1383, 1412, 1430, 1446, 1467, 1478, 1481, 1485, 1500, 1505, 1507, 1518, 1523, 1528, 1534, 3009, 3014, 3035, 3050, 3085, 3089, 3091, 3111, 3111, 3120, 3131, 3137, 3166, 3474, 3574, 3603
Zero-point energy: 655 kJ/mol
Entropy at 298.15 K (vibrations below 60 cm^-1 counted as 60): 486.2 J/(mol K)
Rotational constants (GHz): 0.964, 0.603, 0.492

N[C@@H]1NC(=O)[C@@H]1[C@H]1CO1, C5H8N2O2:

Harmonic vibrations (cm^-1): 89, 111, 176, 220, 308, 346, 392, 401, 487, 533, 639, 670, 757, 799, 842, 849, 914, 921, 934, 1025, 1100, 1108, 1135, 1179, 1186, 1192, 1221, 1254, 1288, 1291, 1362, 1394, 1440, 1465, 1528, 1652, 1854, 3076, 3088, 3124, 3134, 3228, 3512, 3609, 3613
Zero-point energy: 362 kJ/mol
Entropy at 298.15 K (vibrations below 60 cm^-1 counted as 60): 371.2 J/(mol K)
Rotational constants (GHz): 2.522, 1.554, 1.118

N[C@@H]1NC(=O)[C@H]1[C@@H]1CO1, C5H8N2O2:

Harmonic vibrations (cm^-1): 84, 98, 144, 177, 278, 340, 372, 422, 459, 545, 595, 685, 734, 811, 831, 880, 914, 933, 948, 1018, 1096, 1109, 1146, 1166, 1170, 1177, 1213, 1243, 1281, 1284, 1349, 1392, 1442, 1449, 1536, 1668, 1857, 3086, 3106, 3113, 3148, 3210, 3515, 3606, 3607
Zero-point energy: 360 kJ/mol
Entropy at 298.15 K (vibrations below 60 cm^-1 counted as 60): 378.2 J/(mol K)
Rotational constants (GHz): 2.159, 1.587, 1.057